# Calculated conformers (isolated molecules, atoms numbered as in the SMILES, hydrogens last, from a machine-learned potential, ±0.1 kcal/mol)

## C=C(CO/C=C/c1ccc(C)cc1)OC(C)=O

conformer  shape                                                                                       energy above the lowest (kcal/mol)
1          C1-C2-C3-O4 5°; C2-C3-O4-C5 83°; C3-O4-C5-C6 -6°; C5-C6-C7-C8 -22°; C1-C2-O14-C15 -106°     0.00
2          C1-C2-C3-O4 118°; C2-C3-O4-C5 96°; C3-O4-C5-C6 5°; C5-C6-C7-C8 170°; C1-C2-O14-C15 112°     0.89
3          C1-C2-C3-O4 129°; C2-C3-O4-C5 179°; C3-O4-C5-C6 0°; C5-C6-C7-C8 160°; C1-C2-O14-C15 125°    1.02
4          C1-C2-C3-O4 122°; C2-C3-O4-C5 179°; C3-O4-C5-C6 0°; C5-C6-C7-C8 -25°; C1-C2-O14-C15 120°    1.06
5          C1-C2-C3-O4 -2°; C2-C3-O4-C5 -179°; C3-O4-C5-C6 -1°; C5-C6-C7-C8 154°; C1-C2-O14-C15 -109°  1.14

## C=C(CO/C=C/c1ccc(C)cc1)c1ccco1

conformer  shape                                                                                          energy above the lowest (kcal/mol)
1          C1-C2-C3-O4 117°; C2-C3-O4-C5 178°; C3-O4-C5-C6 0°; C5-C6-C7-C8 19°; C1-C2-C14-C15 -179°       0.00
2          C1-C2-C3-O4 0°; C2-C3-O4-C5 -179°; C3-O4-C5-C6 -1°; C5-C6-C7-C8 158°; C1-C2-C14-C15 179°       0.25
3          C1-C2-C3-O4 -135°; C2-C3-O4-C5 71°; C3-O4-C5-C6 3°; C5-C6-C7-C8 -157°; C1-C2-C14-C15 -180°     0.47
4          C1-C2-C3-O4 9°; C2-C3-O4-C5 81°; C3-O4-C5-C6 -6°; C5-C6-C7-C8 19°; C1-C2-C14-C15 -177°         0.63
5          C1-C2-C3-O4 122°; C2-C3-O4-C5 -67°; C3-O4-C5-C6 -174°; C5-C6-C7-C8 -162°; C1-C2-C14-C15 -178°  0.69

## C=C(CO/C=C\c1ccc(C)cc1)c1ccco1

conformer  shape                                                                                         energy above the lowest (kcal/mol)
1          C1-C2-C3-O4 -128°; C2-C3-O4-C5 64°; C3-O4-C5-C6 -161°; C5-C6-C7-C8 -15°; C1-C2-C14-C15 173°   0.00
2          C1-C2-C3-O4 129°; C2-C3-O4-C5 -62°; C3-O4-C5-C6 167°; C5-C6-C7-C8 -168°; C1-C2-C14-C15 -175°  0.00
3          C1-C2-C3-O4 -130°; C2-C3-O4-C5 61°; C3-O4-C5-C6 -170°; C5-C6-C7-C8 -8°; C1-C2-C14-C15 173°    0.04
4          C1-C2-C3-O4 122°; C2-C3-O4-C5 176°; C3-O4-C5-C6 -164°; C5-C6-C7-C8 174°; C1-C2-C14-C15 -178°  0.46

## C=C(CO/C=C\c1ccc(Cl)cc1)C(=O)O

conformer  shape                                                                                        energy above the lowest (kcal/mol)
1          C1-C2-C3-O4 -2°; C2-C3-O4-C5 -81°; C3-O4-C5-C6 163°; C5-C6-C7-C8 -173°; C1-C2-C14-O15 -179°  0.00
2          C1-C2-C3-O4 -3°; C2-C3-O4-C5 171°; C3-O4-C5-C6 175°; C5-C6-C7-C8 -11°; C1-C2-C14-O15 -178°   0.70
3          C1-C2-C3-O4 -3°; C2-C3-O4-C5 171°; C3-O4-C5-C6 174°; C5-C6-C7-C8 -8°; C1-C2-C14-O15 2°       1.58
4          C1-C2-C3-O4 -2°; C2-C3-O4-C5 178°; C3-O4-C5-C6 179°; C5-C6-C7-C8 172°; C1-C2-C14-O15 2°      1.64

## C=C(CO/C=C/c1ccc(Cl)cc1)C(N)=O

conformer  shape                                                                                        energy above the lowest (kcal/mol)
1          C1-C2-C3-O4 119°; C2-C3-O4-C5 -178°; C3-O4-C5-C6 -2°; C5-C6-C7-C8 -25°; C1-C2-C14-N15 -170°  0.00
2          C1-C2-C3-O4 -131°; C2-C3-O4-C5 77°; C3-O4-C5-C6 -3°; C5-C6-C7-C8 -27°; C1-C2-C14-N15 177°    0.36
3          C1-C2-C3-O4 3°; C2-C3-O4-C5 -180°; C3-O4-C5-C6 1°; C5-C6-C7-C8 23°; C1-C2-C14-N15 -19°       0.42
4          C1-C2-C3-O4 123°; C2-C3-O4-C5 -67°; C3-O4-C5-C6 -168°; C5-C6-C7-C8 24°; C1-C2-C14-N15 -170°  0.49
5          C1-C2-C3-O4 121°; C2-C3-O4-C5 -68°; C3-O4-C5-C6 163°; C5-C6-C7-C8 162°; C1-C2-C14-N15 -169°  0.62

## C=C(CO/C=C\c1ccc(Cl)cc1)NC(C)=O

conformer  shape                                                                                       energy above the lowest (kcal/mol)
1          C1-C2-C3-O4 140°; C2-C3-O4-C5 -66°; C3-O4-C5-C6 137°; C5-C6-C7-C8 -153°; C1-C2-N14-C15 -3°  0.00
2          C1-C2-C3-O4 136°; C2-C3-O4-C5 -68°; C3-O4-C5-C6 169°; C5-C6-C7-C8 7°; C1-C2-N14-C15 2°      1.14
3          C1-C2-C3-O4 137°; C2-C3-O4-C5 166°; C3-O4-C5-C6 -157°; C5-C6-C7-C8 161°; C1-C2-N14-C15 4°   2.13